# Deprotonation enthalpies (computed, isolated molecules, 298.15 K, ±2 kJ/mol)

## COC(=O)CNC(=O)C(N)N(C)C

{"ion_formed": "COC(=O)C[N-]C(=O)C(N)N(C)C", "atom": "N", "deprotonation_enthalpy_kj_per_mol": 1476}
{"ion_formed": "COC(=O)[CH-]NC(=O)C(N)N(C)C", "atom": "C", "deprotonation_enthalpy_kj_per_mol": 1503}
{"ion_formed": "COC(=O)CNC(=O)[C-](N)N(C)C", "atom": "C", "deprotonation_enthalpy_kj_per_mol": 1566}
{"ion_formed": "COC(=O)CNC(=O)C([NH-])N(C)C", "atom": "N", "deprotonation_enthalpy_kj_per_mol": 1578}

## COC(=O)CNC(=O)C(N)NC(C)=O

{"ion_formed": "COC(=O)CNC(=O)C(N)[N-]C(C)=O", "atom": "N", "deprotonation_enthalpy_kj_per_mol": 1452}
{"ion_formed": "COC(=O)C[N-]C(=O)C(N)NC(C)=O", "atom": "N", "deprotonation_enthalpy_kj_per_mol": 1462}
{"ion_formed": "COC(=O)[CH-]NC(=O)C(N)NC(C)=O", "atom": "C", "deprotonation_enthalpy_kj_per_mol": 1487}
{"ion_formed": "[CH2-]C(=O)NC(N)C(=O)NCC(=O)OC", "atom": "C", "deprotonation_enthalpy_kj_per_mol": 1526}
{"ion_formed": "COC(=O)CNC(=O)[C-](N)NC(C)=O", "atom": "C", "deprotonation_enthalpy_kj_per_mol": 1536}
{"ion_formed": "COC(=O)CNC(=O)C([NH-])NC(C)=O", "atom": "N", "deprotonation_enthalpy_kj_per_mol": 1562}

## COC(=O)CNC(=O)C(N)O

{"ion_formed": "COC(=O)C[N-]C(=O)C(N)O", "atom": "N", "deprotonation_enthalpy_kj_per_mol": 1461}
{"ion_formed": "COC(=O)[CH-]NC(=O)C(N)O", "atom": "C", "deprotonation_enthalpy_kj_per_mol": 1490}
{"ion_formed": "COC(=O)CNC(=O)C(N)[O-]", "atom": "O", "deprotonation_enthalpy_kj_per_mol": 1501}
{"ion_formed": "COC(=O)CNC(=O)C([NH-])O", "atom": "N", "deprotonation_enthalpy_kj_per_mol": 1562}
{"ion_formed": "COC(=O)CNC(=O)[C-](N)O", "atom": "C", "deprotonation_enthalpy_kj_per_mol": 1574}

## COC(=O)CNC(=O)C(N)OC

{"ion_formed": "COC(=O)C[N-]C(=O)C(N)OC", "atom": "N", "deprotonation_enthalpy_kj_per_mol": 1469}
{"ion_formed": "COC(=O)[CH-]NC(=O)C(N)OC", "atom": "C", "deprotonation_enthalpy_kj_per_mol": 1496}
{"ion_formed": "COC(=O)CNC(=O)C([NH-])OC", "atom": "N", "deprotonation_enthalpy_kj_per_mol": 1564}
{"ion_formed": "COC(=O)CNC(=O)[C-](N)OC", "atom": "C", "deprotonation_enthalpy_kj_per_mol": 1572}

## COC(=O)CNC(=O)C(N)S

{"ion_formed": "COC(=O)CNC(=O)C(N)[S-]", "atom": "S", "deprotonation_enthalpy_kj_per_mol": 1417}
{"ion_formed": "COC(=O)C[N-]C(=O)C(N)S", "atom": "N", "deprotonation_enthalpy_kj_per_mol": 1461}
{"ion_formed": "COC(=O)[CH-]NC(=O)C(N)S", "atom": "C", "deprotonation_enthalpy_kj_per_mol": 1492}
{"ion_formed": "COC(=O)CNC(=O)[C-](N)S", "atom": "C", "deprotonation_enthalpy_kj_per_mol": 1522}

## COC(=O)CNC(=O)C(N)SC

{"ion_formed": "COC(=O)C[N-]C(=O)C(N)SC", "atom": "N", "deprotonation_enthalpy_kj_per_mol": 1455}
{"ion_formed": "COC(=O)[CH-]NC(=O)C(N)SC", "atom": "C", "deprotonation_enthalpy_kj_per_mol": 1491}
{"ion_formed": "COC(=O)CNC(=O)[C-](N)SC", "atom": "C", "deprotonation_enthalpy_kj_per_mol": 1521}

## COC(=O)CNC(=O)C(N)c1ccccc1

{"ion_formed": "COC(=O)C[N-]C(=O)C(N)c1ccccc1", "atom": "N", "deprotonation_enthalpy_kj_per_mol": 1465}
{"ion_formed": "COC(=O)CNC(=O)[C-](N)c1ccccc1", "atom": "C", "deprotonation_enthalpy_kj_per_mol": 1496}
{"ion_formed": "COC(=O)[CH-]NC(=O)C(N)c1ccccc1", "atom": "C", "deprotonation_enthalpy_kj_per_mol": 1503}
{"ion_formed": "COC(=O)CNC(=O)C([NH-])c1ccccc1", "atom": "N", "deprotonation_enthalpy_kj_per_mol": 1557}